Electron affinities of radicals, computed (gas phase, 298.15 K, machine-learned potential, ±0.02 eV)

radical,anion,electron affinity (eV)
[C]#Cc1cnsc1,[C-]#Cc1cnsc1,3.397
C[C](CCC(N)=O)C(=O)O,C[C-](CCC(N)=O)C(=O)O,2.190
CC(C[CH]C(N)=O)C(=O)O,CC(C[CH-]C(N)=O)C(=O)O,2.435
CC(CCC(N)=O)C([O])=O,CC(CCC(N)=O)C(=O)[O-],4.051
[CH2]S(=O)(=O)c1cc(CN)ccn1,[CH2-]S(=O)(=O)c1cc(CN)ccn1,2.389
CS(=O)(=O)c1cc(C[NH])ccn1,CS(=O)(=O)c1cc(C[NH-])ccn1,1.649
C=Cn1c(OC)cc(N([O])C(F)F)c1C(F)(F)F,C=Cn1c(OC)cc(N([O-])C(F)F)c1C(F)(F)F,1.783